**Geometry (calculated, gas phase, Å, at the energy minimum)**

15
C4H4F5NO
F -0.9549 2.5374 0.3926
C 0.2187 -0.1326 0.9065
N -1.3345 -0.3657 -1.0054
C 1.3715 -1.0333 0.5219
F 2.0278 -1.3999 1.6519
F 2.2527 -0.3537 -0.2540
C -0.5638 0.3434 -0.2795
F 0.7638 2.1805 -0.8517
H -0.4411 -0.6984 1.5629
O -1.3508 -1.6861 -0.5734
H -1.9756 -2.0952 -1.1774
H 1.0716 -1.9319 -0.0097
H 0.6262 0.7126 1.4572
F -1.2122 2.1163 -1.7054
C -0.4994 1.8066 -0.6367

Structure: O/N=C(\CC(F)F)C(F)(F)F

18
C4H8BN3O2
H 0.2022 1.7640 -0.4196
H 3.2094 -1.2438 0.4305
C -0.7924 -1.1666 0.2815
C 1.1173 -0.1291 -0.2676
N 0.1200 0.7873 -0.2020
N 3.4237 -0.7123 -0.4088
O -2.2816 2.3465 0.0712
C 0.5895 -1.3707 0.0304
C -1.0805 0.1757 0.1365
N 2.4085 0.2451 -0.6421
H -3.5649 -0.4752 0.7395
H 3.4185 -1.3568 -1.1870
O -3.5874 0.4728 0.6103
H 2.6911 1.1240 -0.2370
B -2.3681 0.9975 0.2830
H -3.1304 2.7788 0.1801
H 1.1248 -2.3026 0.0532
H -1.5000 -1.9348 0.5483

Structure: NNc1ccc(B(O)O)[nH]1

41
C11H23N2O4P
C -2.6617 -3.8450 -2.2293
H -0.0329 2.3290 2.5547
H 0.3539 2.5996 0.1360
C -1.2167 -0.4622 -0.1853
H -1.8558 -4.5387 -1.9926
H -1.3323 2.1798 0.3915
H 1.9705 0.9264 -0.5854
C 1.3824 0.8192 2.0348
C 1.3023 0.1080 -0.2797
H -2.4476 -3.3602 -3.1813
O 3.0223 -1.1467 -1.1845
H -4.2583 -0.6361 -1.0484
C -0.3123 1.7997 0.4665
H -3.9245 -1.3024 -2.6693
C -4.1326 -1.5513 -1.6262
H -0.7169 0.7316 2.3049
H 4.0720 4.2224 3.2461
H -3.5845 -4.4184 -2.3130
H 4.6561 3.0955 1.9930
H -2.1751 0.0683 -0.1337
N 1.5843 -1.0572 -1.1008
O 2.2165 2.5834 3.8729
O 2.4027 1.8437 1.7561
H -1.0582 -0.9204 0.7911
C -0.1369 0.5893 -0.4589
H 2.4531 -0.6701 1.1977
C -1.3219 -1.5912 -1.2099
H -1.9378 -0.5299 -2.7310
H -0.2379 0.9286 -1.4924
H -0.4740 -2.2613 -1.0795
N 1.5353 -0.2533 1.1122
P -2.8361 -2.6204 -0.8748
H 3.4151 4.2721 1.5931
O -1.2020 -1.1219 -2.5556
C 0.0074 1.4482 1.9163
C 2.7260 2.6474 2.7810
H -5.0793 -2.0891 -1.5955
C 3.7918 3.6270 2.3847
H 3.1831 -2.0747 -1.0013
H 1.5679 0.4650 3.0449
H 1.2926 -0.8336 -2.0490

Structure: CC(=O)O[C@H]1CC[C@H](C[C@H](O)P(C)C)[C@H](NO)N1

41
C11H23N2O4P
N 2.0246 -2.1971 -0.4142
H -0.0608 1.7272 1.7084
C -2.9408 -1.4840 -2.7188
H 1.3826 0.7327 -0.0345
H 0.2785 4.0358 2.6080
N 0.4231 -1.0283 -1.6784
H -0.0131 -2.6932 -0.4532
H -1.8053 -1.3884 0.6092
C 2.1966 3.3049 0.6168
C -0.9053 -0.5589 -1.8774
H 2.7432 2.6884 -0.0940
H 2.9808 -2.8827 -1.9000
H 2.1460 -2.7258 0.4455
H -0.8116 1.1947 -0.6915
H 1.3983 0.2492 3.5929
C 0.8664 1.2220 1.9913
O 2.1981 -3.1954 -1.4416
H 2.7103 4.2627 0.6959
C -1.3795 0.2621 -0.6934
H -2.4266 0.5197 -0.8404
H -0.9583 0.0096 -2.8018
H -3.9418 -3.1667 -1.8784
H -4.6792 -2.5187 -3.3665
H -1.4746 0.1017 1.4648
C 0.6257 -1.7978 -0.4595
H 1.1874 3.4812 0.2390
H 1.7552 4.6158 3.4055
H 0.8301 3.2935 4.1230
H 0.3536 -1.5816 1.6478
H -3.1790 -3.4757 -3.4298
O -3.2597 -0.4041 -3.1522
C 1.2725 0.2207 0.9221
C -1.1698 -0.5000 0.6101
O 0.5706 0.5869 3.2374
H 0.7316 -1.5766 -2.4703
H 2.2610 -0.1772 1.1657
C 1.1560 3.7340 3.1823
O -1.8030 -1.7138 -2.0447
C -3.7467 -2.7422 -2.8608
C 0.2872 -0.9441 0.7626
P 2.1756 2.5095 2.2733

Structure: CC(=O)O[C@H]1CC[C@H](C[C@@H](O)P(C)C)[C@H](NO)N1

41
C11H23N2O4P
H 0.8103 -0.6781 0.1624
O 0.1227 -2.0491 -2.3244
H -2.0444 1.8257 6.6731
C 0.1423 0.3135 -1.6423
H 1.7910 1.8620 -3.8540
H -2.2173 0.1176 6.1779
O -1.2419 0.3976 3.8557
P 0.8782 -0.3727 -4.2619
H 3.0233 0.6153 -3.5534
C -1.2999 -0.4204 0.3366
C -1.5406 1.4445 4.6486
H -2.0567 0.2977 -0.0017
C 0.0749 0.0810 -0.1239
N -1.4309 -0.5503 1.7830
H -1.8637 1.4335 2.1850
C 1.9001 -1.7991 -4.7968
H 1.0012 0.4786 2.5091
C 0.7975 -0.7984 -2.4499
C 2.1951 0.9124 -4.2006
C -1.6204 1.0208 6.0840
H 0.7110 1.2273 -1.8317
H -0.2814 2.1608 0.2957
H 1.4072 1.6991 0.3717
H -0.6172 0.7958 6.4427
O -0.7865 -2.7008 0.2233
H -0.1865 -2.8558 -0.5209
N -1.6460 -1.6783 -0.3063
H 1.8190 -0.9583 -2.0842
H -0.7913 -1.2768 2.0911
H -2.5596 -1.9536 0.0388
H 0.4397 2.1523 2.6545
O -1.7045 2.5659 4.2409
H -0.8627 0.4943 -2.0390
H 2.1518 -1.6916 -5.8512
H 2.5812 1.0662 -5.2079
C 0.2714 1.2055 2.1422
H 1.3235 -2.7128 -4.6699
H 2.8218 -1.8755 -4.2170
C 0.3999 1.3718 0.6326
H -0.7943 -1.8530 -2.0711
C -1.1173 0.6855 2.4591

Structure: CC(=O)O[C@H]1CC[C@H](C[C@@H](O)P(C)C)[C@@H](NO)N1